**Computed electron affinities of radicals (gas phase, 298.15 K, ±0.02 eV)**

radical	anion	electron affinity (eV)
[CH2]C(=O)c1c[nH]nn1	[CH2-]C(=O)c1c[nH]nn1	2.048
[CH2]C(=O)Nc1nnco1	[CH2-]C(=O)Nc1nnco1	2.292
[CH2]C(=O)Sc1cnoc1	[CH2-]C(=O)Sc1cnoc1	2.632
[CH2]C(=O)Nc1nnno1	[CH2-]C(=O)Nc1nnno1	2.637
[CH2]C(=O)Sc1nnns1	[CH2-]C(=O)Sc1nnns1	3.204
CC(=O)[N]c1nnco1	CC(=O)[N-]c1nnco1	3.310
CC(=O)C1=C[N]N=N1	CC(=O)c1c[n-]nn1	4.044